Bond dissociation enthalpy by substituent, calculated (isolated molecules, 298.15 K, machine-learned potential, ±0.02 eV):

substituent: molecule; product; bond dissociation enthalpy (eV)
4-methoxyphenyl: CCC(=O)Cc1ccc(OC)cc1; CCC(=O)[CH]c1ccc(OC)cc1 + [H]; 3.571
phenyl: CCC(=O)Cc1ccccc1; CCC(=O)[CH]c1ccccc1 + [H]; 3.685
cyano: CCC(=O)CC#N; CCC(=O)[CH]C#N + [H]; 3.870
carboxy: CCC(=O)CC(=O)O; CCC(=O)[CH]C(=O)O + [H]; 3.951
ethyl: CCCC(=O)CC; CC[CH]C(=O)CC + [H]; 3.994
methoxycarbonyl: CCC(=O)CC(=O)OC; CCC(=O)[CH]C(=O)OC + [H]; 4.006
benzyl: CCC(=O)CCc1ccccc1; CCC(=O)[CH]Cc1ccccc1 + [H]; 4.032
methoxymethyl: CCC(=O)CCOC; CCC(=O)[CH]COC + [H]; 4.045